Calculated tautomeric equilibria (gas phase, 298.15 K, ±1.9 kJ/mol):

tautomer A,tautomer B,ΔH (A to B) (kJ/mol),ΔG (A to B) (kJ/mol),B at equilibrium (%)
COC(O)C(=O)CC(N)=O,COC(O)=C(O)CC(=N)O,95,95,<1
COC(O)C(=O)CC(N)=O,COC(=O)C(O)CC(N)=O,-64,-65,>99
COC(O)C(=O)CC(N)=O,COC(O)=C(O)C=C(N)O,119,118,<1
COC(O)C(=O)CC(N)=O,COC(O)C(O)=CC(=N)O,59,62,<1
CCc1cc(C(C)=O)cc(C(F)(F)F)n1,C=CC1=CC(=C(C)O)C=C(C(F)(F)F)N1,127,126,<1
CCc1cc(C(C)=O)cc(C(F)(F)F)n1,CC=C1C=C(C(C)=O)C=C(C(F)(F)F)N1,81,78,<1
CCc1cc(C(C)=O)cc(C(F)(F)F)n1,C=C(O)C1=CC(=CC)NC(C(F)(F)F)=C1,129,128,<1
CCc1cc(C(C)=O)cc(C(F)(F)F)n1,C=C(O)c1cc(CC)nc(C(F)(F)F)c1,44,46,<1
CC(=O)NCNCF,C=C(O)NCNCF,108,111,<1
CC(=O)NCNCF,CC(O)=NCNCF,59,62,<1
CS(=O)(=O)c1cc[nH]n1,CS(=O)(=O)c1ccn[nH]1,-1,-1,59